# Isomers (calculated, gas phase, 298.15 K)

## C7H9F3O (±0.2 kcal/mol)

{"isomer": "C[C@]1(OC(F)(F)F)C[C@H]2C[C@H]21", "enthalpy_above_the_lowest_of_these_kcal_per_mol": 0.0}
{"isomer": "C[C@]1(OC(F)(F)F)C[C@@H]2C[C@@H]21", "enthalpy_above_the_lowest_of_these_kcal_per_mol": 2.5}

## C9H15NSi (±0.5 kcal/mol)

{"isomer": "CN(C)Cc1cccc([SiH3])c1", "enthalpy_above_the_lowest_of_these_kcal_per_mol": 46.3}
{"isomer": "C=Cc1ccc([Si](C)(C)C)[nH]1", "enthalpy_above_the_lowest_of_these_kcal_per_mol": 16.2}
{"isomer": "CN(C)[C@H]([SiH3])c1ccccc1", "enthalpy_above_the_lowest_of_these_kcal_per_mol": 49.0}
{"isomer": "C[Si](C)(C)c1ccc(N)cc1", "enthalpy_above_the_lowest_of_these_kcal_per_mol": 0.0}
{"isomer": "Cc1ncccc1[Si](C)(C)C", "enthalpy_above_the_lowest_of_these_kcal_per_mol": 4.4}
{"isomer": "C[Si](C)(C)c1cccc(N)c1", "enthalpy_above_the_lowest_of_these_kcal_per_mol": 0.4}

## C8H10O2 (±0.2 kcal/mol)

{"isomer": "CC#C/C(C)=C\\CC(=O)O", "enthalpy_above_the_lowest_of_these_kcal_per_mol": 0.0}
{"isomer": "CC#C/C(C)=C/CC(=O)O", "enthalpy_above_the_lowest_of_these_kcal_per_mol": 2.6}

## C8H17NO3 (±0.2 kcal/mol)

{"isomer": "OCC[C@H]1C[C@H](CCO)C1NO", "enthalpy_above_the_lowest_of_these_kcal_per_mol": 3.7}
{"isomer": "OCC[C@H]1C[C@@H](CCO)[C@@H]1NO", "enthalpy_above_the_lowest_of_these_kcal_per_mol": 1.1}
{"isomer": "OCC[C@H]1C[C@@H](CCO)[C@H]1NO", "enthalpy_above_the_lowest_of_these_kcal_per_mol": 0.0}

## C19H27N3O2 (±0.3 kcal/mol)

{"isomer": "CN(C)c1cccc(C(=O)N[C@]2(CO)C[C@H]3N[C@]34CCCC[C@@H]24)c1", "enthalpy_above_the_lowest_of_these_kcal_per_mol": 0.0}
{"isomer": "CN(C)c1cccc(C(=O)N[C@]2(CO)C[C@H]3N[C@]34CCCC[C@H]24)c1", "enthalpy_above_the_lowest_of_these_kcal_per_mol": 0.6}

## C17H21N3O4 (±0.3 kcal/mol)

{"isomer": "O=[N+]([O-])C#Cc1cc(O)ccc1NC[C@H]1CO[C@H]2CNCC[C@H]2C1", "enthalpy_above_the_lowest_of_these_kcal_per_mol": 8.2}
{"isomer": "O=[N+]([O-])C#Cc1cc(O)ccc1NC[C@H]1CO[C@H]2CNCC[C@@H]2C1", "enthalpy_above_the_lowest_of_these_kcal_per_mol": 0.3}
{"isomer": "O=[N+]([O-])C#Cc1cc(O)ccc1NC[C@H]1CO[C@@H]2CNCC[C@H]2C1", "enthalpy_above_the_lowest_of_these_kcal_per_mol": 0.0}
{"isomer": "O=[N+]([O-])C#Cc1cc(O)ccc1NC[C@H]1CO[C@@H]2CNCC[C@@H]2C1", "enthalpy_above_the_lowest_of_these_kcal_per_mol": 5.6}

## C13H13NO3 (±0.7 kcal/mol)

{"isomer": "CC(=O)OC[C@H](CC=O)c1ccc(C#N)cc1", "enthalpy_above_the_lowest_of_these_kcal_per_mol": 0.0}
{"isomer": "CC(=O)CCC=C=Cc1ccc([N+](=O)[O-])cc1", "enthalpy_above_the_lowest_of_these_kcal_per_mol": 88.3}
{"isomer": "O=C1NC(=O)[C@H](C2CC2)[C@H]1Oc1ccccc1", "enthalpy_above_the_lowest_of_these_kcal_per_mol": 6.1}
{"isomer": "CC(=O)/C(=C/c1ccc([N+](=O)[O-])cc1)C1CC1", "enthalpy_above_the_lowest_of_these_kcal_per_mol": 87.8}
{"isomer": "COc1ccc(C/C(=N/O)c2ccco2)cc1", "enthalpy_above_the_lowest_of_these_kcal_per_mol": 55.4}
{"isomer": "O=C(Cc1ccncc1)C[C@H](O)c1ccco1", "enthalpy_above_the_lowest_of_these_kcal_per_mol": 17.1}

## C11H9NO3 (±0.7 kcal/mol)

{"isomer": "CC(=O)Nc1cc(=O)c2ccccc2o1", "enthalpy_above_the_lowest_of_these_kcal_per_mol": 1.5}
{"isomer": "C=C/C=C(\\C(=O)O)C(=O)c1ccncc1", "enthalpy_above_the_lowest_of_these_kcal_per_mol": 27.6}
{"isomer": "C=C/C=C(/C(=O)[N+](=O)[O-])c1ccccc1", "enthalpy_above_the_lowest_of_these_kcal_per_mol": 98.9}
{"isomer": "N#Cc1ccc(C(=O)C(=O)CCO)cc1", "enthalpy_above_the_lowest_of_these_kcal_per_mol": 27.2}
{"isomer": "C=C/C=C(/C=O)c1ccc([N+](=O)[O-])cc1", "enthalpy_above_the_lowest_of_these_kcal_per_mol": 97.2}
{"isomer": "N#Cc1ccc(C[C@H](C=O)C(=O)O)cc1", "enthalpy_above_the_lowest_of_these_kcal_per_mol": 8.7}
{"isomer": "N#Cc1ccc([C@H](C=O)CC(=O)O)cc1", "enthalpy_above_the_lowest_of_these_kcal_per_mol": 6.8}
{"isomer": "N#Cc1ccc(C(=O)CC(=O)CO)cc1", "enthalpy_above_the_lowest_of_these_kcal_per_mol": 22.5}
{"isomer": "O=C(O)N(c1ccccc1)c1ccco1", "enthalpy_above_the_lowest_of_these_kcal_per_mol": 14.2}
{"isomer": "C=C/C=C/C(=O)c1ccc([N+](=O)[O-])cc1", "enthalpy_above_the_lowest_of_these_kcal_per_mol": 95.8}
{"isomer": "CC#C[C@H]1C(=O)NC(=O)[C@@H]1c1ccco1", "enthalpy_above_the_lowest_of_these_kcal_per_mol": 42.2}
{"isomer": "N#Cc1ccc(C(=O)CCC(=O)O)cc1", "enthalpy_above_the_lowest_of_these_kcal_per_mol": 0.0}